**Computed geometry and vibrations (gas phase, Å, at the energy minimum)**

COCCC(=O)[C@H](O)CCO, C7H14O4:

Frequencies (harmonic, cm-1): 14, 49, 56, 80, 109, 137, 161, 215, 224, 247, 266, 306, 324, 385, 434, 441, 499, 546, 570, 725, 781, 844, 909, 932, 985, 1026, 1040, 1068, 1085, 1100, 1131, 1167, 1176, 1191, 1211, 1220, 1250, 1266, 1278, 1289, 1308, 1356, 1386, 1396, 1423, 1442, 1459, 1462, 1471, 1481, 1501, 1511, 1527, 1530, 1764, 2995, 3001, 3022, 3026, 3042, 3047, 3053, 3056, 3077, 3103, 3111, 3145, 3712, 3868
Zero-point energy: 134.4 kcal/mol
Entropy at 298.15 K (vibrations below 60 cm^-1 counted as 60): 479.1 J/(mol K)
Rotational constants (GHz): 1.861, 0.500, 0.460

25
COCCC(=O)[C@H](O)CCO C7H14O4
C 1.7474 -3.5033 -0.9593
O 0.9335 -2.4363 -0.5302
C 1.3312 -1.9552 0.7341
C 0.4840 -0.7400 1.0326
C 0.8348 0.4032 0.1076
O 1.9856 0.6754 -0.1660
C -0.2904 1.2295 -0.4711
O 0.2199 2.1866 -1.3633
C -1.0849 1.9180 0.6378
C -2.2849 2.6457 0.0743
O -3.1818 1.6577 -0.4211
H 1.3776 -3.8238 -1.9284
H 2.7898 -3.1871 -1.0561
H 1.6975 -4.3432 -0.2595
H 2.3898 -1.6780 0.7199
H 1.1821 -2.7261 1.4982
H 0.6638 -0.4044 2.0566
H -0.5720 -0.9925 0.9425
H -0.9586 0.5431 -1.0025
H 1.1796 2.0683 -1.3461
H -1.4343 1.1875 1.3694
H -0.4311 2.6309 1.1436
H -1.9628 3.3165 -0.7238
H -2.7633 3.2360 0.8599
H -3.8525 2.0913 -0.9491

CC(C)(C)c1nc(C2CC2)co1, C10H15NO:

Frequencies (harmonic, cm-1): 21, 72, 112, 112, 177, 210, 221, 274, 276, 321, 328, 335, 397, 415, 454, 493, 575, 677, 680, 750, 772, 797, 833, 850, 911, 926, 954, 961, 966, 970, 1003, 1053, 1056, 1058, 1077, 1086, 1127, 1129, 1172, 1210, 1221, 1248, 1250, 1268, 1330, 1369, 1399, 1400, 1408, 1432, 1464, 1483, 1491, 1494, 1505, 1506, 1510, 1524, 1615, 1660, 3034, 3037, 3042, 3112, 3114, 3121, 3121, 3127, 3133, 3149, 3152, 3183, 3240, 3252, 3299
Zero-point energy: 146.5 kcal/mol
Entropy at 298.15 K (vibrations below 60 cm^-1 counted as 60): 450.0 J/(mol K)
Rotational constants (GHz): 1.946, 0.560, 0.499

27
CC(C)(C)c1nc(C2CC2)co1 C10H15NO
C 2.2192 1.8225 0.8687
C 1.7483 0.3795 0.6739
C 2.8559 -0.4351 -0.0030
C 1.3931 -0.2450 2.0182
C 0.5373 0.3652 -0.2067
N -0.6015 -0.2132 -0.0048
C -1.3539 0.0630 -1.1472
C -2.7248 -0.4360 -1.3026
C -3.5970 -0.5538 -0.0790
C -3.0690 -1.7907 -0.7378
C -0.6003 0.8086 -1.9826
O 0.6222 1.0137 -1.3926
H 2.4805 2.2810 -0.0833
H 1.4426 2.4248 1.3401
H 3.0998 1.8340 1.5110
H 3.7505 -0.4253 0.6202
H 3.1091 -0.0171 -0.9764
H 2.5440 -1.4702 -0.1406
H 0.6106 0.3230 2.5185
H 2.2781 -0.2579 2.6547
H 1.0363 -1.2650 1.8911
H -3.2104 -0.1526 -2.2248
H -3.1454 -0.2644 0.8573
H -4.6450 -0.3223 -0.1904
H -2.2709 -2.3135 -0.2338
H -3.7550 -2.4046 -1.3006
H -0.7545 1.2513 -2.9475